A relaxed molecule, calculated positions (Å). Atoms in the order of the SMILES, hydrogens last

C1: at (0.559, -0.704, 2.346)
C2: at (0.197, 0.353, 1.618)
C3: at (-0.388, 0.255, 0.249)
S4: at (0.754, 0.954, -1.001)
C5: at (2.148, -0.077, -0.782)
C6: at (2.867, -0.503, -1.826)
S7: at (4.431, -1.269, -1.595)
C8: at (-1.679, 1.019, 0.125)
C9: at (-2.955, 0.330, 0.516)
C10: at (-2.662, 0.615, -0.932)
H11: at (0.975, -0.590, 3.336)
H12: at (0.445, -1.711, 1.964)
H13: at (0.326, 1.356, 2.008)
H14: at (-0.560, -0.792, -0.010)
H15: at (2.453, -0.293, 0.236)
H16: at (2.553, -0.303, -2.842)
H17: at (4.348, -2.110, -2.631)
H18: at (-1.605, 2.075, 0.351)
H19: at (-2.878, -0.693, 0.854)
H20: at (-3.717, 0.916, 1.006)
H21: at (-3.230, 1.390, -1.423)
H22: at (-2.385, -0.217, -1.565)

SMILES: C=C[C@H](S/C=C/S)C1CC1